**Car of single atoms of O, O26, computed**

Start (Å):
O (-4.86, 0.09, -0.12); O (-3.47, -0.07, -0.08); O (-1.97, 0.03, -0.01); O (-0.65, 0.07, 0.11); O (0.87, 0.01, 0.02); O (2.42, 0.03, 0.04); O (3.72, -0.00, -0.03); O (4.92, 0.29, 0.02); O (4.83, 1.59, -0.03); O (3.62, 1.97, 0.02); O (2.37, 2.13, 0.10); O (1.65, 3.38, 0.02); O (0.54, 3.85, 0.01); O (-0.83, 3.99, 0.05); O (-2.15, 3.69, 0.03); O (-2.73, 2.32, 0.03); O (-4.01, 1.92, -0.07); O (-4.85, 1.43, 0.04); O (-1.51, -1.53, -0.01); O (-4.36, -1.42, 0.03); O (-3.53, -2.54, 0.02); O (-2.28, -2.58, -0.01); O (4.12, -1.51, -0.04); O (1.49, -1.44, 0.04); O (2.23, -2.64, 0.05); O (3.52, -2.75, -0.02)

Relaxed: 2 O3 and 10 O2 (oxygen)
Energy released: 1453 kcal/mol, ±2%

Relaxed positions (Å):
O (-6.76, -0.59, -0.58); O (-5.56, -0.54, -0.56); O (-2.89, 0.84, -0.01); O (-1.69, 0.70, 0.04); O (1.23, 0.10, -0.03); O (2.34, -0.37, -0.14); O (5.31, 0.05, -0.19); O (6.38, 0.37, 0.42); O (7.17, 1.16, -0.17); O (4.48, 3.04, 0.31); O (3.33, 2.65, 0.31); O (3.08, 6.01, 0.02); O (1.97, 5.55, 0.12); O (-1.09, 5.54, 0.35); O (-2.28, 5.15, 0.15); O (-2.51, 3.91, 0.27); O (-5.52, 2.65, 0.06); O (-6.72, 2.58, -0.01); O (-2.91, -2.30, -0.04); O (-5.97, -3.49, 0.77); O (-6.05, -3.91, -0.36); O (-2.81, -3.44, -0.42); O (5.72, -3.03, -0.08); O (2.47, -3.44, 0.03); O (2.58, -4.64, 0.07); O (5.84, -4.23, -0.12)

---

**Heart of single atoms of Br and K, K10Br10**

Start (Å):
Br (0.07, 3.07, 0.06); K (1.33, 5.69, 0.05); Br (3.86, 7.15, 0.04); K (6.78, 6.95, -0.06); Br (8.90, 5.14, 0.01); K (9.67, 2.23, 0.10); Br (8.75, -0.47, -0.01); K (6.92, -2.78, 0.21); Br (4.81, -4.84, -0.10); K (2.56, -6.87, -0.08); Br (0.70, -9.00, 0.04); K (-2.52, -6.80, -0.00); Br (-4.76, -4.96, -0.03); K (-6.97, -2.70, -0.04); Br (-8.79, -0.39, 0.06); K (-9.64, 2.21, -0.06); Br (-9.00, 5.01, -0.03); K (-6.79, 6.91, -0.16); Br (-3.82, 7.16, -0.05); K (-1.40, 5.63, -0.06)

Relaxed: K10Br10
Energy released: 48 kcal/mol, ±2%

Relaxed positions (Å):
Br (-0.12, 8.02, -0.00); K (2.89, 7.93, 0.07); Br (5.88, 7.58, 0.15); K (8.68, 6.49, 0.15); Br (10.96, 4.53, 0.09); K (11.37, 1.55, 0.06); Br (10.43, -1.31, 0.03); K (8.44, -3.56, 0.00); Br (6.10, -5.44, -0.01); K (3.20, -6.25, 0.02); Br (0.21, -6.53, -0.02); K (-2.80, -6.44, -0.01); Br (-5.79, -6.06, 0.02); K (-8.33, -4.46, 0.01); Br (-10.35, -2.23, -0.03); K (-11.27, 0.63, -0.07); Br (-10.96, 3.62, -0.12); K (-8.75, 5.67, -0.19); Br (-6.03, 6.95, -0.19); K (-3.10, 7.63, -0.10)

Heated to 2200 K, 1.5 ps at each temperature: K4Br4, K3Br3, K2Br2 and KBr